**Bonds broken and formed, computed (isolated molecules, 298.15 K, bond dissociation enthalpies in kJ/mol, from a machine-learned potential, ±2 kJ/mol)**

CCc1nc(Br)co1 + ClCl -> CCCl + Clc1nc(Br)co1: ΔH -53.7 kJ/mol
  broken: C-C in CCc1nc(Br)co1 475.3, Cl-Cl in ClCl 242.0
  formed: C-Cl in CCCl 354.2, C-Cl in Clc1nc(Br)co1 416.8

CSCSC[N+](=O)[O-] + N -> CSCN + O=[N+]([O-])CS: ΔH 40.0 kJ/mol
  broken: C-S in CSCSC[N+](=O)[O-] 292.5, N-H in N 448.6
  formed: C-N in CSCN 332.5, S-H in O=[N+]([O-])CS 368.6